**Computed bond dissociation enthalpies of CSC(=O)C=O (isolated molecules, 298.15 K, ±0.4 kcal/mol)**

| bond | radicals formed | bond dissociation enthalpy (kcal/mol) |
| --- | --- | --- |
| C-S | methyl radical ([CH3]) + O=CC(=O)[S] | 75.6 |
| C-S | C[S] + O=[C]C=O | 71.0 |
| C-C | CS[C]=O + formyl radical ([CH]=O) | 67.7 |
| C-H | [CH2]SC(=O)C=O + hydrogen atom ([H]) | 95.2 |
| C-H | CSC(=O)[C]=O + hydrogen atom ([H]) | 87.5 |